**Isomers, computed (isolated molecules, 298.15 K)**

C9H5N3O4 (±3 kJ/mol)

| isomer | ΔH relative to the lowest isomer listed (kJ/mol) |
| --- | --- |
| O=[N+]([O-])c1ccc2ccc([N+](=O)[O-])nc2c1 | 66.4 |
| N#Cc1ccc([N+](=O)[O-])cc1/C=N/OC=O | 0.0 |

C11H6FN5S (±1.2 kJ/mol)

| isomer | ΔH relative to the lowest isomer listed (kJ/mol) |
| --- | --- |
| Fc1csnc1/N=C\c1cnc2cnncc2c1 | 25.4 |
| Fc1csnc1/N=C/c1cnc2cnncc2c1 | 0.0 |

C13H16N2OSi (±3 kJ/mol)

| isomer | ΔH relative to the lowest isomer listed (kJ/mol) |
| --- | --- |
| CC(=O)C[Si](C)(C)c1cc2ccccc2nn1 | 141.5 |
| CC(=O)c1cccc2nc([Si](C)(C)C)cnc12 | 70.3 |
| C[Si](C)(C)c1ccc(C(N)=O)c2cnccc12 | 0.0 |

C12H10 (±0.9 kJ/mol)

| isomer | ΔH relative to the lowest isomer listed (kJ/mol) |
| --- | --- |
| C#C/C=C/C=C\c1ccccc1 | 11.7 |
| C#C/C=C\C=C/c1ccccc1 | 11.2 |
| C#C/C=C/C=C/c1ccccc1 | 1.3 |
| C#C/C=C\C=C\c1ccccc1 | 0.0 |

C6H11NO (±1.5 kJ/mol)

| isomer | ΔH relative to the lowest isomer listed (kJ/mol) |
| --- | --- |
| C=CN(C)C[C@H]1CO1 | 81.2 |
| C=CCN/C=C\OC | 60.4 |
| C=CN[C@H](C=C)OC | 40.0 |
| C=CCN(C)/C=C\O | 31.5 |
| C=CCN/C=C/CO | 18.4 |
| C=C[C@H](C)N/C=C\O | 0.0 |

C17H21N2OPS2 (±1.4 kJ/mol)

| isomer | ΔH relative to the lowest isomer listed (kJ/mol) |
| --- | --- |
| CN(CO)[C@H]1Cc2cnsc2C[C@@H]1C#Cc1ccsc1P(C)C | 2.2 |
| CN(CO)[C@H]1Cc2cnsc2C[C@H]1C#Cc1ccsc1P(C)C | 0.0 |

C8H15O3P (±0.9 kJ/mol)

| isomer | ΔH relative to the lowest isomer listed (kJ/mol) |
| --- | --- |
| CP(C)/C(O)=C\C(=O)CCCO | 39.4 |
| CP(C)/C(O)=C/C(=O)CCCO | 0.0 |

C11H14N6O2 (±3 kJ/mol)

| isomer | ΔH relative to the lowest isomer listed (kJ/mol) |
| --- | --- |
| CN(C/N=N/c1cnoc1CCO)c1cccnn1 | 21.7 |
| Cc1cc(NN)cc(Cc2nncn2C)c1[N+](=O)[O-] | 0.0 |